Computed conformers (gas phase, atoms numbered as in the SMILES, hydrogens last, ±0.1 kcal/mol)

CO[C@@H](C(=O)c1ccccc1)[C@@H]1[C@H](F)CCC[C@@H]1O:

conformer  shape                                                                                                                                                                                            energy above the lowest (kcal/mol)
1          C1-O2-C3-C4 -54°; O2-C3-C4-O5 117°; C3-C4-C6-C7 179°; O2-C3-C12-C13 163°; C17-C18-O19-H38 166°; C3 on C12 equatorial; F14 on C13 axial; O19 on C18 axial                                         0.00
2          C1-O2-C3-C4 62°; O2-C3-C4-O5 -121°; C3-C4-C6-C7 169°; O2-C3-C12-C13 -180°; C17-C18-O19-H38 -88°; C3 on C12 axial; F14 on C13 equatorial; O19 on C18 equatorial; hydrogen bond O19-H···O2 1.87 Å  0.10
3          C1-O2-C3-C4 74°; O2-C3-C4-O5 13°; C3-C4-C6-C7 16°; O2-C3-C12-C13 82°; C17-C18-O19-H38 -163°; C3 on C12 equatorial; F14 on C13 axial; O19 on C18 axial; hydrogen bond O19-H···O2 1.88 Å           0.92
4          C1-O2-C3-C4 69°; O2-C3-C4-O5 52°; C3-C4-C6-C7 -14°; O2-C3-C12-C13 -176°; C17-C18-O19-H38 67°; C3 on C12 equatorial; F14 on C13 axial; O19 on C18 axial                                           1.19
5          C1-O2-C3-C4 69°; O2-C3-C4-O5 -126°; C3-C4-C6-C7 -14°; O2-C3-C12-C13 -177°; C17-C18-O19-H38 67°; C3 on C12 equatorial; F14 on C13 axial; O19 on C18 axial                                         1.50

CO[C@@H](C(=O)c1csnn1)[C@@H]1C[C@@H]2CCNCN[C@@H]3NCC[C@@]231:

conformer  shape                                                                                                                                     energy above the lowest (kcal/mol)
1          C1-O2-C3-C4 78°; O2-C3-C4-O5 27°; C3-C4-C6-C7 -162°; O2-C3-C11-C12 -163°                                                                  0.00
2          C1-O2-C3-C4 72°; O2-C3-C4-O5 14°; C3-C4-C6-C7 -170°; O2-C3-C11-C12 59°; hydrogen bond N18-H···O2 2.13 Å; hydrogen bond N20-H···O5 2.27 Å  1.44
3          C1-O2-C3-C4 124°; O2-C3-C4-O5 160°; C3-C4-C6-C7 151°; O2-C3-C11-C12 47°; hydrogen bond N18-H···O2 1.99 Å                                  2.34
4          C1-O2-C3-C4 71°; O2-C3-C4-O5 -130°; C3-C4-C6-C7 -169°; O2-C3-C11-C12 -180°; hydrogen bond N20-H···O2 2.19 Å                               3.02
5          C1-O2-C3-C4 72°; O2-C3-C4-O5 -140°; C3-C4-C6-C7 -5°; O2-C3-C11-C12 -179°; hydrogen bond N20-H···O2 2.21 Å                                 4.25

CO[C@@H](C(=O)c1csnn1)[C@@H]1C[C@@H]2CCNCN[C@H]3NCC[C@]231:

conformer  shape                                                                                                      energy above the lowest (kcal/mol)
1          C1-O2-C3-C4 69°; O2-C3-C4-O5 27°; C3-C4-C6-C7 -167°; O2-C3-C11-C12 -176°; hydrogen bond N20-H···O2 2.16 Å  0.00
2          C1-O2-C3-C4 93°; O2-C3-C4-O5 -178°; C3-C4-C6-C7 150°; O2-C3-C11-C12 60°                                    1.47
3          C1-O2-C3-C4 125°; O2-C3-C4-O5 96°; C3-C4-C6-C7 171°; O2-C3-C11-C12 -152°                                   2.77
4          C1-O2-C3-C4 139°; O2-C3-C4-O5 109°; C3-C4-C6-C7 170°; O2-C3-C11-C12 -77°                                   2.81
5          C1-O2-C3-C4 69°; O2-C3-C4-O5 27°; C3-C4-C6-C7 -166°; O2-C3-C11-C12 -172°                                   4.19

CO[C@@H](C(=O)c1csnn1)[C@@H]1C[C@H]2CCNCN[C@H]3NCC[C@]231:

conformer  shape                                                                                                     energy above the lowest (kcal/mol)
1          C1-O2-C3-C4 -60°; O2-C3-C4-O5 105°; C3-C4-C6-C7 168°; O2-C3-C11-C12 169°                                  0.00
2          C1-O2-C3-C4 -58°; O2-C3-C4-O5 110°; C3-C4-C6-C7 165°; O2-C3-C11-C12 169°                                  0.01
3          C1-O2-C3-C4 68°; O2-C3-C4-O5 29°; C3-C4-C6-C7 -166°; O2-C3-C11-C12 177°; hydrogen bond N20-H···O2 2.24 Å  0.07
4          C1-O2-C3-C4 -58°; O2-C3-C4-O5 124°; C3-C4-C6-C7 4°; O2-C3-C11-C12 167°                                    1.60
5          C1-O2-C3-C4 142°; O2-C3-C4-O5 115°; C3-C4-C6-C7 170°; O2-C3-C11-C12 -69°                                  1.88

CO[C@@H]([C@@H](C(=O)O)c1nnc(CN)o1)C(F)(F)F:

conformer  shape                                                                                       energy above the lowest (kcal/mol)
1          C1-O2-C3-C4 136°; O2-C3-C4-C5 172°; C3-C4-C5-O6 76°; C4-C5-O7-H24 178°; C3-C4-C8-N9 -14°    0.00
2          C1-O2-C3-C4 141°; O2-C3-C4-C5 -169°; C3-C4-C5-O6 52°; C4-C5-O7-H24 -179°; C3-C4-C8-N9 137°  0.40
3          C1-O2-C3-C4 145°; O2-C3-C4-C5 -57°; C3-C4-C5-O6 134°; C4-C5-O7-H24 -178°; C3-C4-C8-N9 121°  0.42
4          C1-O2-C3-C4 136°; O2-C3-C4-C5 173°; C3-C4-C5-O6 74°; C4-C5-O7-H24 178°; C3-C4-C8-N9 -15°    1.01
5          C1-O2-C3-C4 136°; O2-C3-C4-C5 173°; C3-C4-C5-O6 74°; C4-C5-O7-H24 178°; C3-C4-C8-N9 -15°    1.42

CO[C@@H](C(C)(C)N(C)C(=O)c1ncno1)[Si](C)(C)C:

conformer  shape                                                                                        energy above the lowest (kcal/mol)
1          C1-O2-C3-C4 113°; O2-C3-C4-C5 65°; C3-C4-N7-C8 99°; C4-N7-C9-O10 6°; N7-C9-C11-N12 53°       0.00
2          C1-O2-C3-C4 114°; O2-C3-C4-C5 64°; C3-C4-N7-C8 100°; C4-N7-C9-O10 -2°; N7-C9-C11-N12 -104°   0.03
3          C1-O2-C3-C4 114°; O2-C3-C4-C5 58°; C3-C4-N7-C8 99°; C4-N7-C9-O10 5°; N7-C9-C11-N12 55°       0.12
4          C1-O2-C3-C4 116°; O2-C3-C4-C5 -63°; C3-C4-N7-C8 -146°; C4-N7-C9-O10 0°; N7-C9-C11-N12 45°    0.50
5          C1-O2-C3-C4 116°; O2-C3-C4-C5 -66°; C3-C4-N7-C8 -116°; C4-N7-C9-O10 -5°; N7-C9-C11-N12 112°  0.63